Electron affinities of radicals, calculated (gas phase, 298.15 K, machine-learned potential, ±0.02 eV):

{"radical": "O=C1[CH]CC(Br)CC1[N+](=O)[O-]", "anion": "O=C1[CH-]CC(Br)CC1[N+](=O)[O-]", "electron_affinity_ev": 2.661}
{"radical": "O=C1[CH]CC(Br)CC1c1ccccc1", "anion": "O=C1[CH-]CC(Br)CC1c1ccccc1", "electron_affinity_ev": 2.226}
{"radical": "O=C1CCC(Br)C[C]1c1ccccc1", "anion": "O=C1CCC(Br)C[C-]1c1ccccc1", "electron_affinity_ev": 2.330}
{"radical": "O=C1[CH]CC(C(=O)O)CC1", "anion": "O=C1[CH-]CC(C(=O)O)CC1", "electron_affinity_ev": 1.838}
{"radical": "O=C1CC[C](C(=O)O)CC1", "anion": "O=C1CC[C-](C(=O)O)CC1", "electron_affinity_ev": 1.987}
{"radical": "[O]C(=O)C1CCC(=O)CC1", "anion": "O=C1CCC(C(=O)[O-])CC1", "electron_affinity_ev": 3.791}
{"radical": "O=C1[CH]CC(C(=O)O)CC1Br", "anion": "O=C1[CH-]CC(C(=O)O)CC1Br", "electron_affinity_ev": 2.255}
{"radical": "O=C(O)[C]1CCC(=O)C(Br)C1", "anion": "O=C(O)[C-]1CCC(=O)C(Br)C1", "electron_affinity_ev": 2.264}
{"radical": "[O]C(=O)C1CCC(=O)C(Br)C1", "anion": "O=C1CCC(C(=O)[O-])CC1Br", "electron_affinity_ev": 4.006}
{"radical": "O=C1CCC(C(=O)O)C[C]1Br", "anion": "O=C1CCC(C(=O)O)C[C-]1Br", "electron_affinity_ev": 2.200}
{"radical": "O=C1[CH]CC(C(=O)O)CC1Cl", "anion": "O=C1[CH-]CC(C(=O)O)CC1Cl", "electron_affinity_ev": 2.217}
{"radical": "O=C(O)[C]1CCC(=O)C(Cl)C1", "anion": "O=C(O)[C-]1CCC(=O)C(Cl)C1", "electron_affinity_ev": 2.246}
{"radical": "[O]C(=O)C1CCC(=O)C(Cl)C1", "anion": "O=C1CCC(C(=O)[O-])CC1Cl", "electron_affinity_ev": 4.015}
{"radical": "O=C1CCC(C(=O)O)C[C]1Cl", "anion": "O=C1CCC(C(=O)O)C[C-]1Cl", "electron_affinity_ev": 2.107}
{"radical": "O=C1[CH]CC(C(=O)O)CC1F", "anion": "O=C1[CH-]CC(C(=O)O)CC1F", "electron_affinity_ev": 2.070}
{"radical": "O=C(O)[C]1CCC(=O)C(F)C1", "anion": "O=C(O)[C-]1CCC(=O)C(F)C1", "electron_affinity_ev": 2.220}
{"radical": "[O]C(=O)C1CCC(=O)C(F)C1", "anion": "O=C1CCC(C(=O)[O-])CC1F", "electron_affinity_ev": 3.997}
{"radical": "O=C1CCC(C(=O)O)C[C]1F", "anion": "O=C1CCC(C(=O)O)C[C-]1F", "electron_affinity_ev": 1.837}
{"radical": "O=C1[CH]CC(C(F)(F)F)CC1", "anion": "O=C1[CH-]CC(C(F)(F)F)CC1", "electron_affinity_ev": 1.950}
{"radical": "O=C1[CH]CC(C(F)(F)F)CC1C1CC1", "anion": "O=C1[CH-]CC(C(F)(F)F)CC1C1CC1", "electron_affinity_ev": 2.034}
{"radical": "O=C1CCC(C(F)(F)F)C[C]1C1CC1", "anion": "O=C1CCC(C(F)(F)F)C[C-]1C1CC1", "electron_affinity_ev": 1.805}